Computed positions (Å) and forces (eV/Å, ±0.009), one bond to hydrogen stretched or pressed. Atoms in the order of the SMILES, hydrogens last

molecule                   bond    relaxed length (Å)  length (Å)  force on H, away from its neighbour (eV/Å)  energy above the relaxed shape (eV)
N#CC[C@@H]1O[C@@H]1CF      C3–H10  1.089               1.002       3.742                                       0.150
CC(=O)c1ccc(OC(F)(F)F)s1   C5–H17  1.080               1.295       -4.265                                      0.563
O/N=C(/Cc1ccncc1)c1ccccc1  O1–H17  0.959               1.248       -5.755                                      1.151

# N#CC[C@@H]1O[C@@H]1CF

atom x y z Fx Fy Fz
N1 -3.118 0.192 0.086 -0.016 0.008 0.002
C2 -2.123 0.289 -0.494 0.009 -0.047 0.065
C3 -0.838 0.411 -1.182 0.389 -2.045 2.850
C4 0.207 1.021 -0.276 0.030 -0.014 0.069
O5 1.554 0.672 -0.568 0.019 -0.003 -0.014
C6 0.993 0.242 0.680 -0.008 0.028 0.042
C7 0.803 -1.224 0.888 0.016 0.003 -0.037
F8 1.973 -1.762 1.395 -0.010 -0.001 -0.001
H9 -0.518 -0.571 -1.521 0.013 -0.055 0.050
H10 -0.956 0.986 -1.994 -0.428 2.156 -3.029
H11 0.052 2.070 -0.052 -0.003 -0.015 -0.008
H12 1.395 0.765 1.541 -0.008 -0.013 -0.017
H13 0.578 -1.738 -0.044 0.000 0.008 0.015
H14 0.009 -1.403 1.613 -0.003 -0.007 0.012

# CC(=O)c1ccc(OC(F)(F)F)s1

atom x y z Fx Fy Fz
C1 2.798 1.226 -1.703 0.004 -0.003 0.021
C2 1.546 0.468 -2.060 0.017 0.013 0.004
O3 1.302 0.117 -3.198 -0.014 -0.014 -0.026
C4 0.611 0.159 -0.970 0.217 0.129 0.054
C5 0.692 0.458 0.364 2.955 1.919 1.547
C6 -0.415 -0.012 1.115 0.093 0.086 0.183
C7 -1.299 -0.658 0.300 0.004 -0.006 -0.025
O8 -2.495 -1.270 0.583 0.001 0.001 -0.021
C9 -2.929 -1.275 1.867 -0.003 -0.010 0.045
F10 -3.116 -0.047 2.339 0.001 0.010 -0.005
F11 -4.077 -1.917 1.886 0.015 0.008 -0.011
F12 -2.078 -1.892 2.682 -0.003 -0.001 -0.007
S13 -0.830 -0.711 -1.346 -0.007 -0.002 0.003
H14 3.382 0.669 -0.971 -0.003 0.005 -0.003
H15 2.543 2.190 -1.262 0.003 -0.001 -0.002
H16 3.385 1.378 -2.602 0.002 -0.001 -0.032
H17 1.685 1.105 0.887 -3.274 -2.128 -1.716
H18 -0.537 0.121 2.177 -0.008 -0.005 -0.008

# O/N=C(/Cc1ccncc1)c1ccccc1

atom x y z Fx Fy Fz
O1 -2.549 -1.379 -1.819 -4.459 -3.339 -0.199
N2 -2.536 -0.980 -0.474 -0.170 -0.142 0.003
C3 -1.597 -0.146 -0.223 0.008 0.008 -0.045
C4 -1.512 0.316 1.209 0.021 0.037 0.003
C5 -0.256 -0.203 1.859 0.027 -0.017 0.015
C6 0.893 0.572 1.967 -0.031 -0.016 -0.001
C7 2.032 0.019 2.542 0.009 0.008 -0.008
N8 2.098 -1.230 3.006 0.037 0.018 0.007
C9 0.991 -1.969 2.897 -0.037 -0.024 -0.003
C10 -0.193 -1.510 2.336 0.002 0.034 -0.015
C11 -0.590 0.351 -1.189 0.004 0.001 0.010
C12 -0.401 1.724 -1.346 -0.034 0.014 0.010
C13 0.564 2.206 -2.222 0.022 0.030 -0.027
C14 1.363 1.318 -2.932 0.008 -0.022 0.003
C15 1.188 -0.053 -2.768 0.014 0.008 -0.004
C16 0.213 -0.536 -1.906 0.001 0.007 -0.026
H17 -3.549 -2.124 -1.856 4.596 3.456 0.256
H18 -1.517 1.407 1.243 0.001 -0.016 0.000
H19 -2.392 -0.049 1.735 -0.013 -0.002 0.000
H20 0.908 1.591 1.605 0.003 0.007 0.001
H21 2.935 0.608 2.632 -0.005 -0.006 0.004
H22 1.056 -2.980 3.278 0.003 0.001 -0.002
H23 -1.054 -2.161 2.268 -0.004 -0.006 0.002
H24 -1.020 2.420 -0.796 0.005 -0.008 -0.002
H25 0.692 3.272 -2.350 0.000 -0.011 0.009
H26 2.120 1.690 -3.608 -0.006 -0.001 0.005
H27 1.812 -0.746 -3.313 -0.003 -0.002 -0.002
H28 0.070 -1.599 -1.783 0.000 -0.015 0.003